Enthalpies of homolysis, calculated (gas phase, 298.15 K, machine-learned potential, ±0.02 eV):

C=CC=CC(=O)c1ccc(OC)cc1:

{"bond": "C-C", "radicals_formed": "[CH]=C (vinyl radical) + [CH]=CC(=O)c1ccc(OC)cc1", "enthalpy_of_homolysis_ev": 5.090}
{"bond": "C-H", "radicals_formed": "[CH]=CC=CC(=O)c1ccc(OC)cc1 + [H] (hydrogen atom)", "enthalpy_of_homolysis_ev": 4.878}
{"bond": "C-H", "radicals_formed": "C=CC=CC(=O)c1c[c]c(OC)cc1 + [H] (hydrogen atom)", "enthalpy_of_homolysis_ev": 4.873}
{"bond": "C-H", "radicals_formed": "C=CC=CC(=O)c1[c]cc(OC)cc1 + [H] (hydrogen atom)", "enthalpy_of_homolysis_ev": 4.800}
{"bond": "C-H", "radicals_formed": "C=CC=[C]C(=O)c1ccc(OC)cc1 + [H] (hydrogen atom)", "enthalpy_of_homolysis_ev": 4.740}
{"bond": "C-O", "radicals_formed": "C=CC=CC(=O)c1cc[c]cc1 + C[O] (methoxy radical)", "enthalpy_of_homolysis_ev": 4.466}
{"bond": "C-H", "radicals_formed": "C=C[C]=CC(=O)c1ccc(OC)cc1 + [H] (hydrogen atom)", "enthalpy_of_homolysis_ev": 4.447}
{"bond": "C-C", "radicals_formed": "C=CC=C[C]=O + COc1cc[c]cc1", "enthalpy_of_homolysis_ev": 4.291}
{"bond": "C-H", "radicals_formed": "[CH2]Oc1ccc(C(=O)C=CC=C)cc1 + [H] (hydrogen atom)", "enthalpy_of_homolysis_ev": 4.251}
{"bond": "C-H", "radicals_formed": "C=[C]C=CC(=O)c1ccc(OC)cc1 + [H] (hydrogen atom)", "enthalpy_of_homolysis_ev": 4.208}
{"bond": "C-C", "radicals_formed": "[CH]=CC=C + COc1ccc([C]=O)cc1", "enthalpy_of_homolysis_ev": 4.194}
{"bond": "C-O", "radicals_formed": "C=CC=CC(=O)c1ccc([O])cc1 + [CH3] (methyl radical)", "enthalpy_of_homolysis_ev": 2.860}

Fc1cc(Cl)co1:

{"bond": "C-F", "radicals_formed": "[F] (fluorine atom) + Clc1c[c]oc1", "enthalpy_of_homolysis_ev": 5.655}
{"bond": "C-H", "radicals_formed": "Fc1[c]c(Cl)co1 + [H] (hydrogen atom)", "enthalpy_of_homolysis_ev": 5.351}
{"bond": "C-H", "radicals_formed": "Fc1cc(Cl)[c]o1 + [H] (hydrogen atom)", "enthalpy_of_homolysis_ev": 5.328}
{"bond": "C-Cl", "radicals_formed": "Fc1c[c]co1 + [Cl] (chlorine atom)", "enthalpy_of_homolysis_ev": 4.352}

C=CC1CC(C#N)C(=O)O1:

{"bond": "C-H", "radicals_formed": "[CH]=CC1CC(C#N)C(=O)O1 + [H] (hydrogen atom)", "enthalpy_of_homolysis_ev": 4.867}
{"bond": "C-C", "radicals_formed": "C=CC1C[CH]C(=O)O1 + [C]#N", "enthalpy_of_homolysis_ev": 4.797}
{"bond": "C-H", "radicals_formed": "C=[C]C1CC(C#N)C(=O)O1 + [H] (hydrogen atom)", "enthalpy_of_homolysis_ev": 4.761}
{"bond": "C-H", "radicals_formed": "C=CC1[CH]C(C#N)C(=O)O1 + [H] (hydrogen atom)", "enthalpy_of_homolysis_ev": 4.395}
{"bond": "C-C", "radicals_formed": "[CH]=C (vinyl radical) + N#CC1C[CH]OC1=O", "enthalpy_of_homolysis_ev": 4.347}
{"bond": "C-H", "radicals_formed": "C=CC1C[C](C#N)C(=O)O1 + [H] (hydrogen atom)", "enthalpy_of_homolysis_ev": 3.843}
{"bond": "C-H", "radicals_formed": "C=C[C]1CC(C#N)C(=O)O1 + [H] (hydrogen atom)", "enthalpy_of_homolysis_ev": 3.612}

C#Cc1cc(OC(C)=O)cc(C(C)=O)c1:

{"bond": "C-C", "radicals_formed": "[C]#C + CC(=O)Oc1c[c]cc(C(C)=O)c1", "enthalpy_of_homolysis_ev": 6.045}
{"bond": "C-H", "radicals_formed": "[C]#Cc1cc(OC(C)=O)cc(C(C)=O)c1 + [H] (hydrogen atom)", "enthalpy_of_homolysis_ev": 5.717}
{"bond": "C-H", "radicals_formed": "C#Cc1[c]c(OC(C)=O)cc(C(C)=O)c1 + [H] (hydrogen atom)", "enthalpy_of_homolysis_ev": 4.984}
{"bond": "C-H", "radicals_formed": "C#Cc1[c]c(C(C)=O)cc(OC(C)=O)c1 + [H] (hydrogen atom)", "enthalpy_of_homolysis_ev": 4.935}
{"bond": "C-H", "radicals_formed": "C#Cc1cc(OC(C)=O)[c]c(C(C)=O)c1 + [H] (hydrogen atom)", "enthalpy_of_homolysis_ev": 4.883}
{"bond": "C-O", "radicals_formed": "C#Cc1c[c]cc(C(C)=O)c1 + CC([O])=O", "enthalpy_of_homolysis_ev": 4.327}
{"bond": "C-H", "radicals_formed": "C#Cc1cc(OC([CH2])=O)cc(C(C)=O)c1 + [H] (hydrogen atom)", "enthalpy_of_homolysis_ev": 4.276}
{"bond": "C-C", "radicals_formed": "C#Cc1c[c]cc(OC(C)=O)c1 + C[C]=O (acetyl radical)", "enthalpy_of_homolysis_ev": 4.249}
{"bond": "C-H", "radicals_formed": "C#Cc1cc(OC(C)=O)cc(C([CH2])=O)c1 + [H] (hydrogen atom)", "enthalpy_of_homolysis_ev": 4.191}
{"bond": "C-C", "radicals_formed": "C#Cc1cc(O[C]=O)cc(C(C)=O)c1 + [CH3] (methyl radical)", "enthalpy_of_homolysis_ev": 4.067}
{"bond": "C-C", "radicals_formed": "C#Cc1cc([C]=O)cc(OC(C)=O)c1 + [CH3] (methyl radical)", "enthalpy_of_homolysis_ev": 3.719}
{"bond": "C-O", "radicals_formed": "C#Cc1cc([O])cc(C(C)=O)c1 + C[C]=O (acetyl radical)", "enthalpy_of_homolysis_ev": 3.362}

COC(=O)c1ccc2nc(O)[nH]c2c1:

{"bond": "C-O", "radicals_formed": "COC(=O)c1ccc2n[c][nH]c2c1 + [OH] (hydroxyl radical)", "enthalpy_of_homolysis_ev": 5.261}
{"bond": "C-H", "radicals_formed": "COC(=O)c1[c]c2[nH]c(O)nc2cc1 + [H] (hydrogen atom)", "enthalpy_of_homolysis_ev": 4.981}
{"bond": "C-H", "radicals_formed": "COC(=O)c1c[c]c2nc(O)[nH]c2c1 + [H] (hydrogen atom)", "enthalpy_of_homolysis_ev": 4.979}
{"bond": "C-H", "radicals_formed": "COC(=O)c1[c]cc2nc(O)[nH]c2c1 + [H] (hydrogen atom)", "enthalpy_of_homolysis_ev": 4.943}
{"bond": "C-C", "radicals_formed": "CO[C]=O + Oc1nc2cc[c]cc2[nH]1", "enthalpy_of_homolysis_ev": 4.747}
{"bond": "C-O", "radicals_formed": "C[O] (methoxy radical) + O=[C]c1ccc2nc(O)[nH]c2c1", "enthalpy_of_homolysis_ev": 4.345}
{"bond": "C-H", "radicals_formed": "[CH2]OC(=O)c1ccc2nc(O)[nH]c2c1 + [H] (hydrogen atom)", "enthalpy_of_homolysis_ev": 4.296}
{"bond": "N-H", "radicals_formed": "COC(=O)c1ccc2c(c1)[N]C(O)=N2 + [H] (hydrogen atom)", "enthalpy_of_homolysis_ev": 4.159}
{"bond": "C-O", "radicals_formed": "[CH3] (methyl radical) + [O]C(=O)c1ccc2nc(O)[nH]c2c1", "enthalpy_of_homolysis_ev": 3.778}
{"bond": "O-H", "radicals_formed": "COC(=O)c1ccc2nc([O])[nH]c2c1 + [H] (hydrogen atom)", "enthalpy_of_homolysis_ev": 3.597}

COC(=O)c1ncc(CN)cn1:

{"bond": "C-H", "radicals_formed": "COC(=O)c1n[c]c(CN)cn1 + [H] (hydrogen atom)", "enthalpy_of_homolysis_ev": 4.597}
{"bond": "N-H", "radicals_formed": "COC(=O)c1ncc(C[NH])cn1 + [H] (hydrogen atom)", "enthalpy_of_homolysis_ev": 4.358}
{"bond": "C-H", "radicals_formed": "[CH2]OC(=O)c1ncc(CN)cn1 + [H] (hydrogen atom)", "enthalpy_of_homolysis_ev": 4.293}
{"bond": "C-O", "radicals_formed": "C[O] (methoxy radical) + NCc1cnc([C]=O)nc1", "enthalpy_of_homolysis_ev": 4.273}
{"bond": "C-C", "radicals_formed": "CO[C]=O + NCc1cn[c]nc1", "enthalpy_of_homolysis_ev": 4.241}
{"bond": "C-C", "radicals_formed": "COC(=O)c1nc[c]cn1 + [CH2]N", "enthalpy_of_homolysis_ev": 4.234}
{"bond": "C-O", "radicals_formed": "[CH3] (methyl radical) + NCc1cnc(C([O])=O)nc1", "enthalpy_of_homolysis_ev": 3.719}
{"bond": "C-H", "radicals_formed": "COC(=O)c1ncc([CH]N)cn1 + [H] (hydrogen atom)", "enthalpy_of_homolysis_ev": 3.401}
{"bond": "C-N", "radicals_formed": "[CH2]c1cnc(C(=O)OC)nc1 + [NH2] (amino radical)", "enthalpy_of_homolysis_ev": 3.168}

C=CN1CC(S)CC1=O:

{"bond": "C-H", "radicals_formed": "[CH]=CN1CC(S)CC1=O + [H] (hydrogen atom)", "enthalpy_of_homolysis_ev": 4.894}
{"bond": "C-H", "radicals_formed": "C=[C]N1CC(S)CC1=O + [H] (hydrogen atom)", "enthalpy_of_homolysis_ev": 4.845}
{"bond": "C-N", "radicals_formed": "[CH]=C (vinyl radical) + O=C1CC(S)C[N]1", "enthalpy_of_homolysis_ev": 4.797}
{"bond": "C-H", "radicals_formed": "C=CN1CC(S)[CH]C1=O + [H] (hydrogen atom)", "enthalpy_of_homolysis_ev": 4.065}
{"bond": "C-H", "radicals_formed": "C=CN1[CH]C(S)CC1=O + [H] (hydrogen atom)", "enthalpy_of_homolysis_ev": 4.001}
{"bond": "C-H", "radicals_formed": "C=CN1C[C](S)CC1=O + [H] (hydrogen atom)", "enthalpy_of_homolysis_ev": 3.999}
{"bond": "S-H", "radicals_formed": "C=CN1CC([S])CC1=O + [H] (hydrogen atom)", "enthalpy_of_homolysis_ev": 3.806}
{"bond": "C-S", "radicals_formed": "C=CN1C[CH]CC1=O + [SH] (sulfanyl radical)", "enthalpy_of_homolysis_ev": 3.108}

Brc1ccc(Br)cc1:

{"bond": "C-H", "radicals_formed": "Brc1[c]cc(Br)cc1 + [H] (hydrogen atom)", "enthalpy_of_homolysis_ev": 4.950}
{"bond": "C-Br", "radicals_formed": "[Br] (bromine atom) + Brc1cc[c]cc1", "enthalpy_of_homolysis_ev": 3.559}